**Geometry (computed, gas phase, Å, at the energy minimum)**

28
C13H11NO3
O -2.927 -0.068 0.914
C -0.763 -0.746 1.615
H 0.847 1.160 0.785
C 0.061 -3.267 -0.971
H -0.078 -4.024 -1.722
C -0.306 3.541 -1.325
C -1.736 0.176 0.898
C -0.860 -2.574 -0.215
H 0.011 -0.191 2.138
O 3.519 -1.753 0.376
O 2.393 -0.336 1.706
C -2.095 2.080 -0.648
C 2.377 -1.232 0.893
C 0.141 1.714 0.182
C -1.203 1.343 0.135
C 1.200 -1.872 0.344
H -2.343 3.739 -1.980
C -0.146 -1.688 0.625
H 2.172 -3.161 -1.007
C -1.649 3.173 -1.375
H -3.132 1.778 -0.669
H -1.351 -1.307 2.339
C 0.585 2.812 -0.547
H 4.242 -1.264 0.786
H 0.042 4.393 -1.892
H -1.930 -2.683 -0.256
H 1.627 3.098 -0.503
N 1.301 -2.841 -0.626
SMILES: O=C(Cc1cc[nH]c1C(=O)O)c1ccccc1

30
C12H13F2NO2
H 2.549 1.346 -0.601
C -2.157 0.548 3.387
H 1.748 0.042 -3.184
C 2.167 -0.655 -1.242
C 2.353 0.376 -0.142
H -0.856 2.719 2.323
O 0.267 0.701 -1.937
F -2.818 1.734 3.362
H -1.796 -1.848 -2.144
C -0.435 1.775 2.009
H -0.641 -1.761 -0.804
O 2.839 -1.657 -1.304
H -1.880 0.350 4.422
H 1.094 2.635 0.771
H -0.843 -1.563 2.306
C 1.155 0.487 0.762
C -0.893 -1.360 -1.785
C -0.992 0.577 2.445
H -1.403 0.507 -0.751
N 0.623 -0.666 1.179
C -0.427 -0.611 2.000
F -3.039 -0.417 3.013
C 0.650 1.727 1.152
H -1.706 0.527 -2.500
C 0.294 -1.523 -2.732
C 1.157 -0.330 -2.342
H 3.223 0.067 0.435
H 0.832 -2.458 -2.611
H -0.022 -1.423 -3.770
C -1.043 0.153 -1.717
SMILES: O=C(Cc1ccc(C(F)F)cn1)[C@H]1CCCO1

37
C18H14ClNO2S
C 0.120 -0.350 3.348
H 1.886 -1.819 5.837
H 1.079 5.015 -4.447
H -1.675 -3.170 3.860
H -0.180 1.979 0.587
C 1.355 0.108 -4.147
S 2.146 2.816 -4.231
N -0.322 3.452 -4.527
C -0.889 -1.301 3.193
C -1.983 -1.148 2.189
H -1.583 -1.944 -0.420
C -0.923 -1.104 -0.591
H -1.860 0.993 1.924
H 2.166 -0.177 -4.813
C -0.127 1.089 -0.027
H 1.900 0.199 4.411
O 1.843 -0.191 -2.832
C 0.807 1.020 -1.052
C -2.026 0.099 1.323
C 0.010 -1.171 -1.615
C -0.253 2.083 -4.454
C -1.001 0.032 0.215
Cl 0.100 -2.593 -2.590
C 0.872 3.956 -4.420
H 0.143 0.532 2.725
C -0.887 -2.444 3.997
H 1.489 1.836 -1.245
O -2.817 -2.018 2.039
H -3.030 0.147 0.905
C 0.886 -0.110 -1.856
C 1.119 -0.538 4.298
H 0.483 -0.508 -4.375
H -1.161 1.502 -4.518
C 0.107 -2.628 4.946
C 0.991 1.545 -4.301
C 1.111 -1.675 5.097
H 0.103 -3.512 5.567
SMILES: O=C(Cc1ccc(OCc2cncs2)c(Cl)c1)c1ccccc1